Computed vibrations (gas phase, harmonic)

**C=CC(C=C)S/C=C\C1CC1, C10H14S**

Vibrational wavenumbers, cm⁻¹: 22, 48, 56, 75, 89, 123, 173, 246, 258, 270, 311, 319, 398, 505, 528, 570, 605, 691, 729, 748, 785, 816, 832, 890, 910, 918, 939, 946, 957, 971, 997, 1021, 1026, 1051, 1067, 1075, 1133, 1146, 1178, 1205, 1215, 1221, 1265, 1305, 1321, 1328, 1334, 1415, 1452, 1462, 1474, 1511, 1664, 1684, 1688, 3047, 3139, 3142, 3145, 3150, 3152, 3162, 3165, 3171, 3180, 3232, 3237, 3246, 3246
Zero-point energy: 553 kJ/mol
Entropy at 298.15 K (vibrations below 60 cm^-1 counted as 60): 473.6 J/(mol K)
Rotational constants (GHz): 2.211, 0.404, 0.360

**CC[C@@]1(C(F)F)[C@@H](O)[C@H]2CCCS[C@@H]2[C@H]1[N+](=O)[O-], C11H17F2NO3S**

Vibrational wavenumbers, cm⁻¹: 33, 76, 84, 98, 108, 133, 142, 153, 172, 190, 218, 252, 264, 283, 295, 298, 325, 343, 348, 356, 377, 414, 461, 512, 519, 567, 586, 614, 686, 704, 731, 774, 798, 833, 840, 868, 882, 892, 953, 961, 987, 999, 1012, 1052, 1059, 1076, 1096, 1123, 1128, 1132, 1136, 1163, 1173, 1192, 1192, 1204, 1228, 1252, 1262, 1301, 1315, 1327, 1331, 1348, 1366, 1369, 1382, 1382, 1385, 1398, 1402, 1410, 1422, 1432, 1437, 1470, 1486, 1498, 1501, 1512, 1526, 1612, 3033, 3040, 3043, 3043, 3046, 3055, 3057, 3068, 3079, 3096, 3105, 3112, 3113, 3115, 3129, 3148, 3853
Zero-point energy: 750 kJ/mol
Entropy at 298.15 K (vibrations below 60 cm^-1 counted as 60): 551.3 J/(mol K)
Rotational constants (GHz): 0.549, 0.331, 0.269

**CC[C@@]1(C(F)F)[C@@H](O)[C@H]2CCCS[C@H]2[C@H]1[N+](=O)[O-], C11H17F2NO3S**

Vibrational wavenumbers, cm⁻¹: 45, 48, 84, 116, 129, 139, 156, 176, 180, 190, 214, 244, 273, 285, 298, 322, 333, 346, 366, 407, 423, 438, 496, 536, 581, 611, 645, 677, 688, 702, 747, 771, 796, 806, 827, 840, 850, 889, 941, 972, 978, 990, 1023, 1025, 1048, 1062, 1093, 1099, 1119, 1134, 1144, 1155, 1185, 1204, 1209, 1216, 1225, 1261, 1291, 1309, 1318, 1327, 1334, 1341, 1365, 1372, 1383, 1386, 1389, 1397, 1400, 1413, 1418, 1423, 1469, 1471, 1486, 1496, 1504, 1515, 1522, 1610, 3021, 3034, 3037, 3044, 3048, 3058, 3068, 3072, 3076, 3103, 3111, 3114, 3125, 3128, 3131, 3139, 3673
Zero-point energy: 752 kJ/mol
Entropy at 298.15 K (vibrations below 60 cm^-1 counted as 60): 542.1 J/(mol K)
Rotational constants (GHz): 0.563, 0.347, 0.297

**CC[C@@]1(C(F)F)[C@H](O)[C@@H]2CCCS[C@@H]2[C@@H]1[N+](=O)[O-], C11H17F2NO3S**

Vibrational wavenumbers, cm⁻¹: 66, 78, 92, 102, 115, 136, 147, 168, 188, 210, 220, 247, 270, 285, 300, 326, 330, 341, 369, 385, 420, 453, 490, 543, 554, 584, 608, 648, 687, 704, 741, 748, 791, 813, 846, 875, 886, 906, 935, 947, 978, 984, 1031, 1034, 1062, 1072, 1080, 1089, 1110, 1141, 1149, 1156, 1162, 1190, 1221, 1238, 1262, 1270, 1282, 1301, 1310, 1322, 1325, 1332, 1350, 1361, 1374, 1378, 1382, 1390, 1411, 1412, 1424, 1433, 1468, 1477, 1488, 1497, 1498, 1510, 1525, 1621, 3031, 3039, 3049, 3053, 3058, 3064, 3077, 3080, 3091, 3100, 3116, 3121, 3124, 3132, 3137, 3141, 3772
Zero-point energy: 753 kJ/mol
Entropy at 298.15 K (vibrations below 60 cm^-1 counted as 60): 540.9 J/(mol K)
Rotational constants (GHz): 0.632, 0.325, 0.295

**Cc1cc[nH]c1C(=O)c1ccc2ccccc2c1OC(F)(F)F, C17H12F3NO2**

Vibrational wavenumbers, cm⁻¹: 28, 34, 44, 59, 66, 89, 124, 153, 155, 166, 176, 215, 228, 256, 275, 296, 335, 353, 382, 426, 429, 498, 504, 510, 545, 551, 567, 570, 615, 630, 642, 650, 663, 665, 678, 720, 746, 763, 765, 779, 812, 840, 858, 872, 873, 884, 912, 928, 975, 984, 986, 1002, 1006, 1046, 1061, 1078, 1102, 1116, 1164, 1172, 1196, 1208, 1215, 1231, 1246, 1251, 1284, 1294, 1297, 1349, 1381, 1409, 1418, 1420, 1449, 1466, 1483, 1497, 1502, 1507, 1522, 1545, 1595, 1617, 1645, 1669, 1678, 3045, 3114, 3127, 3180, 3184, 3193, 3206, 3208, 3220, 3246, 3270, 3654
Zero-point energy: 676 kJ/mol
Entropy at 298.15 K (vibrations below 60 cm^-1 counted as 60): 588.7 J/(mol K)
Rotational constants (GHz): 0.442, 0.207, 0.183

**C=C/C=C/C=C/C=C\[N+](=O)[O-], C8H9NO2**

Vibrational wavenumbers, cm⁻¹: 34, 55, 60, 113, 152, 156, 248, 264, 297, 309, 390, 442, 494, 546, 645, 654, 704, 801, 821, 865, 909, 929, 939, 954, 963, 978, 1015, 1042, 1121, 1167, 1195, 1233, 1267, 1310, 1319, 1328, 1330, 1375, 1412, 1458, 1569, 1610, 1654, 1661, 1684, 3140, 3144, 3150, 3156, 3157, 3164, 3234, 3248, 3259
Zero-point energy: 407 kJ/mol
Entropy at 298.15 K (vibrations below 60 cm^-1 counted as 60): 442.7 J/(mol K)
Rotational constants (GHz): 5.543, 0.294, 0.280